**Calculated electron affinities of radicals (isolated molecules, 298.15 K, machine-learned potential, ±0.02 eV)**

radical: anion, electron affinity (eV)
- N#C[C]1CC(F)N1CN: N#C[C-]1CC(F)N1CN, 1.477
- N#CC1CC(F)N1C[NH]: N#CC1CC(F)N1C[NH-], 1.805
- [CH2]S(=O)(=O)n1cccc1: [CH2-]S(=O)(=O)n1cccc1, 2.734